Computed conformers of CC(=O)c1nnns1 (isolated molecules, atoms numbered as in the SMILES, hydrogens last, from a machine-learned potential, ±0.4 kJ/mol):

conformer	shape	energy above the lowest (kJ/mol)
1	C1-C2-C4-N5 0°	0.00
2	C1-C2-C4-N5 180°	22.18

11
CC(=O)c1nnns1 conformer 1, 0.00 kJ/mol
C -1.712 0.464 -0.206
C -0.707 -0.634 -0.351
O -0.957 -1.747 -0.756
C 0.700 -0.315 0.041
N 1.093 0.851 0.491
N 2.419 0.846 0.768
N 3.022 -0.263 0.547
S 1.976 -1.427 -0.040
H -1.407 1.323 -0.803
H -1.743 0.799 0.830
H -2.684 0.102 -0.521

11
CC(=O)c1nnns1 conformer 2, 22.18 kJ/mol
C -1.294 1.067 -0.640
C -0.548 0.619 0.586
O -0.772 1.038 1.692
C 0.530 -0.413 0.378
N 1.263 -0.884 1.358
N 2.153 -1.793 0.913
N 2.132 -2.034 -0.347
S 0.960 -1.115 -1.107
H -0.602 1.483 -1.373
H -2.026 1.816 -0.357
H -1.796 0.217 -1.103